**Geometry, calculated (gas phase, Å, at the energy minimum)**

NC1(S(=O)(=O)c2ccn(C(F)(F)NC(=O)c3nc[nH]n3)n2)CNC1, C10H12F2N8O3S

Rotational constants (GHz): 0.284, 0.228, 0.149

36
C10H12F2N8O3S
N -1.9417 -0.3196 1.4793
C -1.1960 0.8921 1.5830
S 0.2573 0.7331 2.6489
O 1.0327 1.9378 2.5786
O -0.1853 0.2296 3.9198
C 1.1372 -0.5949 1.8995
C 1.3375 -1.8871 2.4264
C 1.9320 -2.5757 1.4007
N 2.0511 -1.6970 0.3672
C 2.4703 -1.9605 -0.9826
F 3.7180 -1.5016 -1.1795
F 2.5138 -3.2934 -1.1214
N 1.6453 -1.3465 -1.9455
C 0.2737 -1.3239 -1.8118
O -0.3401 -2.0339 -1.0514
C -0.3735 -0.3139 -2.6870
N -1.7168 -0.1962 -2.8328
C -1.8241 0.8478 -3.6248
N -0.6024 1.3240 -3.9341
N 0.3469 0.5878 -3.3376
N 1.5649 -0.4804 0.6519
C -0.8730 1.6375 0.2752
N -1.3803 2.9204 0.8361
C -1.9370 2.1842 2.0058
H -2.0770 -0.7593 2.3804
H -1.5124 -0.9798 0.8406
H 1.0690 -2.2399 3.4045
H 2.2590 -3.5944 1.3100
H 2.0731 -0.6171 -2.4952
H -2.7368 1.2864 -3.9876
H -0.3485 2.1151 -4.4995
H -1.5171 1.2737 -0.5252
H 0.1662 1.6432 -0.0458
H -0.5823 3.4555 1.1568
H -1.6916 2.6035 2.9798
H -3.0121 2.0430 1.9174

O=C(N[C@H]1SCCN[C@H]2CCCCC[C@H]12)c1ccccn1, C16H23N3OS

Rotational constants (GHz): 0.478, 0.161, 0.138

44
C16H23N3OS
O -2.0822 -2.1800 -1.0440
C -0.8756 -2.2915 -0.8860
N -0.1385 -1.5391 -0.0434
C -0.7309 -0.6135 0.8954
S -0.4642 -1.1828 2.6018
C 1.1171 -0.4230 3.0418
C 0.9871 1.0184 3.5330
N 0.6692 2.0358 2.5511
C -0.5330 1.8234 1.7372
C -1.0816 3.1951 1.3384
C -0.2182 4.0138 0.3774
C -0.5082 3.7324 -1.0909
C -0.1954 2.3128 -1.5414
C -0.9277 1.2081 -0.7784
C -0.2927 0.8301 0.5671
C -0.0723 -3.2968 -1.6666
C -0.7201 -4.0824 -2.6121
C 0.0316 -5.0061 -3.3239
C 1.3914 -5.1058 -3.0590
C 1.9452 -4.2746 -2.0921
N 1.2354 -3.3810 -1.4026
H 0.8337 -1.7977 0.0391
H -1.8102 -0.6992 0.7583
H 1.4997 -1.0471 3.8511
H 1.8218 -0.5061 2.2118
H 1.9292 1.3094 4.0033
H 0.2192 1.0392 4.3091
H 1.4665 2.1921 1.9484
H -1.2748 1.3805 2.4063
H -2.0825 3.0846 0.9136
H -1.1950 3.7412 2.2746
H 0.8431 3.8508 0.5892
H -0.3962 5.0737 0.5654
H -1.5675 3.9348 -1.2778
H 0.0548 4.4322 -1.7126
H 0.8828 2.1348 -1.4670
H -0.4449 2.2261 -2.6008
H -0.9327 0.3147 -1.4027
H -1.9777 1.4750 -0.6326
H 0.7902 0.7901 0.3997
H -1.7807 -3.9495 -2.7616
H -0.4323 -5.6357 -4.0694
H 2.0164 -5.8101 -3.5877
H 3.0008 -4.3270 -1.8604

O=C(N[C@H]1SCCN[C@H]2CCCCC[C@@H]12)c1ccccn1, C16H23N3OS

Rotational constants (GHz): 0.375, 0.223, 0.191

44
C16H23N3OS
O -3.0264 -0.3610 -0.2301
C -2.0824 0.4136 -0.2959
N -0.8531 0.0931 -0.7440
C -0.5511 -1.1962 -1.2982
S -0.5586 -1.1913 -3.1282
C 0.7280 0.0215 -3.4984
C 2.0453 -0.1517 -2.7538
N 1.9156 0.2229 -1.3457
C 1.8562 -0.8639 -0.3646
C 1.8072 -0.2177 1.0243
C 2.0231 -1.2009 2.1736
C 0.7396 -1.8317 2.7127
C -0.2621 -2.2558 1.6357
C 0.3861 -2.8522 0.3847
C 0.7310 -1.8503 -0.7270
C -2.2088 1.8383 0.1727
C -3.4340 2.2733 0.6655
C -3.5383 3.5861 1.1011
C -2.4184 4.4046 1.0267
C -1.2387 3.8745 0.5174
N -1.1236 2.6149 0.0944
H -0.1481 0.8163 -0.7994
H -1.4063 -1.8337 -1.0706
H 0.3471 1.0249 -3.3054
H 0.8858 -0.0788 -4.5732
H 2.4244 -1.1717 -2.8761
H 2.7720 0.5186 -3.2172
H 2.6692 0.8429 -1.0866
H 2.7823 -1.4620 -0.3911
H 0.8769 0.3355 1.1584
H 2.6098 0.5257 1.0423
H 2.7095 -1.9835 1.8402
H 2.5297 -0.6931 2.9955
H 0.2498 -1.1284 3.3893
H 1.0108 -2.7005 3.3169
H -0.9454 -2.9869 2.0691
H -0.8856 -1.4081 1.3487
H 1.2862 -3.4103 0.6589
H -0.2936 -3.5821 -0.0595
H 1.1199 -2.4547 -1.5477
H -4.2594 1.5782 0.6941
H -4.4725 3.9641 1.4909
H -2.4515 5.4330 1.3546
H -0.3477 4.4845 0.4451

CCN(C)c1ccc(C(C)(C)C)cc1/C=N\c1cnncc1F, C18H23FN4

Rotational constants (GHz): 0.304, 0.251, 0.166

46
C18H23FN4
C -2.2863 2.7686 -1.7061
C -0.9472 3.3055 -1.2176
N -0.6912 3.0932 0.2136
C -1.5596 3.8942 1.0571
C -0.5265 1.7501 0.6056
C -1.3983 1.1013 1.4788
C -1.2000 -0.2292 1.8411
C -0.1255 -0.9686 1.3520
C 0.1347 -2.4257 1.7141
C 1.4654 -2.5305 2.4677
C 0.2129 -3.2619 0.4310
C -0.9697 -2.9994 2.5974
C 0.7566 -0.3064 0.4987
C 0.5795 1.0222 0.1207
C 1.6073 1.7139 -0.6728
N 2.3104 1.2603 -1.6424
C 2.0592 -0.0022 -2.1811
C 3.0620 -0.9822 -2.2257
N 2.9215 -2.1870 -2.7610
N 1.7675 -2.5205 -3.3422
C 0.7815 -1.6295 -3.3729
C 0.8863 -0.3695 -2.8066
F -0.1505 0.4710 -2.8665
H -2.3582 1.6964 -1.5253
H -3.1253 3.2597 -1.2151
H -2.3812 2.9367 -2.7782
H -0.8802 4.3799 -1.3936
H -0.1484 2.8409 -1.7909
H -2.6211 3.6304 0.9849
H -1.2508 3.7938 2.0954
H -1.4512 4.9369 0.7637
H -2.2554 1.6262 1.8735
H -1.9131 -0.6855 2.5120
H 1.4338 -1.9479 3.3888
H 1.6706 -3.5708 2.7240
H 2.2951 -2.1643 1.8637
H -0.7248 -3.2069 -0.1232
H 1.0136 -2.9241 -0.2273
H 0.4053 -4.3070 0.6770
H -1.0365 -2.4756 3.5516
H -1.9419 -2.9496 2.1058
H -0.7547 -4.0472 2.8074
H 1.6364 -0.8262 0.1462
H 1.8057 2.7420 -0.3803
H 4.0265 -0.7705 -1.7836
H -0.1343 -1.9353 -3.8594

C#C[C@H]1C[C@H]1OC, C6H8O

Rotational constants (GHz): 3.593, 2.519, 1.690

15
C6H8O
C 1.0651 0.6877 2.3065
C 1.1122 0.2173 1.1968
C 1.1676 -0.3300 -0.1294
C 0.5893 -1.7160 -0.3787
C -0.1226 -0.5316 -0.9088
O -1.3250 -0.2141 -0.3091
C -1.6160 1.1676 -0.4295
H 1.0262 1.0942 3.2859
H 2.0379 -0.0548 -0.7072
H 1.1126 -2.3624 -1.0654
H 0.1360 -2.1918 0.4767
H -0.0724 -0.3257 -1.9736
H -0.8360 1.7707 0.0379
H -1.7144 1.4526 -1.4805
H -2.5604 1.3363 0.0784